# Computed vibrations of CS[C@H]1CCC[C@]2(Cl)CN(C=O)CC[C@@H]2S1, C11H18ClNOS2 (gas phase, harmonic)

Harmonic vibrations (cm^-1): 36, 44, 75, 77, 107, 122, 174, 192, 203, 220, 243, 255, 284, 304, 318, 329, 345, 362, 384, 408, 447, 478, 523, 535, 595, 637, 679, 705, 725, 745, 764, 792, 828, 867, 883, 928, 959, 968, 975, 979, 1003, 1020, 1035, 1059, 1075, 1088, 1108, 1138, 1163, 1180, 1205, 1216, 1228, 1254, 1262, 1274, 1306, 1313, 1317, 1348, 1354, 1371, 1378, 1390, 1396, 1401, 1407, 1428, 1471, 1475, 1479, 1482, 1483, 1488, 1498, 1499, 1501, 1751, 2988, 3023, 3027, 3031, 3038, 3042, 3045, 3052, 3062, 3075, 3086, 3092, 3094, 3104, 3115, 3133, 3142, 3144
Zero-point energy: 7.726 eV
Entropy at 298.15 K (vibrations below 60 cm^-1 counted as 60): 538.4 J/(mol K)
Rotational constants (GHz): 0.793, 0.248, 0.227